## Reaction energies (computed, isolated molecules, 298.15 K, from a machine-learned potential, ±0.7 kcal/mol)

reaction: ΔH (kcal/mol)
- C=CC(=CCN)C1CC1 + C=C = NCC1CCCC=C1C1CC1: -41.5
- C=CC(=CCN)C1CC1 + Cl = NCC=C(CCCl)C1CC1: -11.7
- C=CC(=CCN)C1CC1 + BrBr = NCC=C(C(Br)CBr)C1CC1: -27.5
- C=CC(=CCN)C1CC1 + Cl = C=CC(C(Cl)CN)C1CC1: -13.4
- C=CC(=CCN)C1CC1 + O = NCC=C(CCO)C1CC1: -5.8
- C=CC(=CCN)C1CC1 + BrBr = C=CC(Br)(C(Br)CN)C1CC1: -26.6
- C=CC(=CCN)C1CC1 + [H][H] = C=CC(=CCN)CCC: -36.4
- C=CC(=CCN)C1CC1 + [H][H] = CCC(=CCN)C1CC1: -26.7
- C=CC=C(C1CC1)[Si](C)(C)C + BrBr = C=CC(Br)C(Br)(C1CC1)[Si](C)(C)C: -24.0
- C=CC=C(C1CC1)[Si](C)(C)C + Br = C=CCC(Br)(C1CC1)[Si](C)(C)C: -13.4
- C=CC=C(C1CC1)[Si](C)(C)C + [H][H] = C=CCC(C1CC1)[Si](C)(C)C: -23.0
- C=CC=C(C1CC1)[Si](C)(C)C + C=CC=C = C[Si](C)(C)C(=CC1CC=CCC1)C1CC1: -36.2
- C=CC=C(C1CC1)[Si](C)(C)C + ClCl = C=CC=C(C1CC1)[Si](C)(C)CCl + Cl: -25.9
- C=CC=C(C1CC1)[Si](C)(C)C + C=C = C[Si](C)(C)C1(C2CC2)C=CCCC1: -37.9
- C=CC=C(C1CC1)[Si](C)(C)C + BrBr = C[Si](C)(C)C(=CC(Br)CBr)C1CC1: -26.6
- C=CC=C(C1CC1)[Si](C)(C)C + O = C[Si](C)(C)C(=CCCO)C1CC1: -5.3
- C=CC=C(c1ccncc1)C1CC1 + ClCl = C=CC=C(c1ccncc1Cl)C1CC1 + Cl: -27.7
- C=CC=C(c1ccncc1)C1CC1 + Cl = C=CC(Cl)C(c1ccncc1)C1CC1: -8.0
- C=CC=C(c1ccncc1)C1CC1 + Br = CC(Br)C=C(c1ccncc1)C1CC1: -15.6
- C=CC=C(c1ccncc1)C1CC1 + O = C=CCC(O)(c1ccncc1)C1CC1: -7.0
- C=CC=C(c1ccncc1)C1CC1 + Br = C=CCC(Br)(c1ccncc1)C1CC1: -9.9
- C=CC=C(c1ccncc1)C1CC1 + O[N+](=O)[O-] = C=CC=C(c1ccncc1[N+](=O)[O-])C1CC1 + O: -26.4
- C=CC=C(c1ccncc1)C1CC1 + [H][H] = C=CC=C(c1ccncc1)C(C)C: -36.5
- C=CC=C(c1ccncc1)C1CC1 + C=CC=C = C=CC1CC=CCC1(c1ccncc1)C1CC1: -30.7
- C=CCC(=CO)C1CC1 + O = C=CCC(C(O)O)C1CC1: -13.6
- C=CCC(=CO)C1CC1 + [H][H] = C=CCC(=CO)C(C)C: -36.3
- C=CCC(=CO)C1CC1 + BrBr = C=CCC(Br)(C(O)Br)C1CC1: -26.6
- C=CCC(=CO)C1CC1 + ClCl = C=CC(Cl)C(=CO)C1CC1 + Cl: -29.6
- C=CCC(=CO)C1CC1 + Cl = OC=C(CCCCl)C1CC1: -14.9
- C=CCC(=CO)C1CC1 + Br = C=CCC(Br)(CO)C1CC1: -13.9
- C=CCC(=CO)C1CC1 + C = C=C + CCC(=CO)C1CC1: 5.3
- C=CCC(=CO)C1CC1 + ClCl = C=CCC(=CO)C1CC1Cl + Cl: -28.3
- C=CCC(=C[SiH3])C1CC1 + ClCl = C=CCC(=C[SiH3])C1CC1Cl + Cl: -28.7
- C=CCC(=C[SiH3])C1CC1 + C = C=C + CCC(=C[SiH3])C1CC1: 5.3
- C=CCC(=C[SiH3])C1CC1 + Br = C=CCC(C([SiH3])Br)C1CC1: -14.7
- C=CCC(=C[SiH3])C1CC1 + C=CC=C = C=CCC1(C2CC2)CC=CCC1[SiH3]: -34.8
- C=CCC(=C[SiH3])C1CC1 + Cl = [SiH3]C=C(CCCCl)C1CC1: -15.1
- C=CCC(=C[SiH3])C1CC1 + O = OCCCC(=C[SiH3])C1CC1: -9.0
- C=CCC(=C[SiH3])C1CC1 + C=CC=C = [SiH3]C=C(CC1CC=CCC1)C1CC1: -40.6
- C=CCC(=C[SiH3])C1CC1 + C = C=CC + CC(=C[SiH3])C1CC1: 2.2
- C=CCC=C(B(O)O)C1CC1 + BrBr = OB(O)C(=CCC(Br)CBr)C1CC1: -29.3
- C=CCC=C(B(O)O)C1CC1 + [H][H] = C=CCCC(B(O)O)C1CC1: -26.4
- C=CCC=C(B(O)O)C1CC1 + [H][H] = C=CCC=C(B(O)O)C(C)C: -35.2
- C=CCC=C(B(O)O)C1CC1 + C=CC=C = C=CCC1CC=CCC1(B(O)O)C1CC1: -33.1
- C=CCC=C(B(O)O)C1CC1 + [H][H] = C=CCC=C(CCC)B(O)O: -36.0
- C=CCC=C(B(O)O)C1CC1 + Br = OB(O)C(=CCCCBr)C1CC1: -18.8
- C=CCC=C(B(O)O)C1CC1 + Br = C=CCC(Br)C(B(O)O)C1CC1: -16.1
- C=CCC=C(B(O)O)C1CC1 + Cl = C=CCCC(Cl)(B(O)O)C1CC1: -14.7
- C=CCC=C(NC(C)=O)C1CC1 + BrBr = C=CCC(Br)C(Br)(NC(C)=O)C1CC1: -24.1
- C=CCC=C(NC(C)=O)C1CC1 + ClCl = C=CCC=C(NC(=O)CCl)C1CC1 + Cl: -25.8
- C=CCC=C(NC(C)=O)C1CC1 + C = C=CCC=CNC(C)=O + CC1CC1: 3.8
- C=CCC=C(NC(C)=O)C1CC1 + Cl = C=CCCC(Cl)(NC(C)=O)C1CC1: -13.2
- C=CCC=C(NC(C)=O)C1CC1 + O = C=CCC(O)C(NC(C)=O)C1CC1: -9.0
- C=CCC=C(NC(C)=O)C1CC1 + [H][H] = C=CCCC(NC(C)=O)C1CC1: -27.4
- C=CCC=C(NC(C)=O)C1CC1 + Br = CC(=O)NC(=CCC(C)Br)C1CC1: -19.3
- C=CCC=C(NC(C)=O)C1CC1 + C=CC=C = CC(=O)NC(=CCC1CC=CCC1)C1CC1: -39.5
- CC#CC=C(C(=O)OC)C1CC1 + [H][H] = CC#CC=C(C(=O)OC)C(C)C: -37.8
- CC#CC=C(C(=O)OC)C1CC1 + Cl = CC#CCC(Cl)(C(=O)OC)C1CC1: -8.5
- CC#CC=C(C(=O)OC)C1CC1 + ClCl = CC#CC=C(C(=O)OC)C1(Cl)CC1 + Cl: -28.6
- CC#CC=C(C(=O)OC)C1CC1 + C=CC=C = CC#CC1CC=CCC1(C(=O)OC)C1CC1: -34.8
- CC#CC=C(C(=O)OC)C1CC1 + O = CC#CC=C(C(=O)O)C1CC1 + CO: 4.8
- CC#CC=C(C(=O)OC)C1CC1 + O = CC#CCC(O)(C(=O)OC)C1CC1: -10.2
- CC#CC=C(C(=O)OC)C1CC1 + Br = CC#CC(Br)C(C(=O)OC)C1CC1: -10.3
- CC#CC=C(C(=O)OC)C1CC1 + C = CC#CC=CC1CC1 + COC(C)=O: 2.9
- CC#CC=C(C1CC1)P(C)C + ClCl = CP(C)C(=CC#CCCl)C1CC1 + Cl: -24.7
- CC#CC=C(C1CC1)P(C)C + C = C=C(C1CC1)P(C)C + CC#CC: 6.6
- CC#CC=C(C1CC1)P(C)C + Br = CC#CC(Br)C(C1CC1)P(C)C: -9.7
- CC#CC=C(C1CC1)P(C)C + C=CC=C = CC#CC1CC=CCC1(C1CC1)P(C)C: -32.5
- CC#CC=C(C1CC1)P(C)C + [H][H] = CC#CCC(C1CC1)P(C)C: -24.3
- CC#CC=C(C1CC1)P(C)C + O = CC#CC(O)C(C1CC1)P(C)C: -4.9
- CC#CC=C(C1CC1)P(C)C + C = C#CC=C(C1CC1)P(C)C + CC: 7.1
- CC#CC=C(C1CC1)P(C)C + [H][H] = CC#CC=C(CCC)P(C)C: -36.7
- CC#CC=C(CC(C)=O)C1CC1 + C = C#CC=C(CC(C)=O)C1CC1 + CC: 7.2
- CC#CC=C(CC(C)=O)C1CC1 + ClCl = CC#CC=C(CC(C)=O)C1(Cl)CC1 + Cl: -29.1
- CC#CC=C(CC(C)=O)C1CC1 + CN = CC#CC=C(CC(C)=NC)C1CC1 + O: -0.4
- CC#CC=C(CC(C)=O)C1CC1 + [H][H] = CC#CCC(CC(C)=O)C1CC1: -23.9
- CC#CC=C(CC(C)=O)C1CC1 + NO = CC#CC=C(CC(C)=NO)C1CC1 + O: -10.6
- CC#CC=C(CC(C)=O)C1CC1 + [H][H] = CC=CC=C(CC(C)=O)C1CC1: -37.8
- CC#CC=C(CC(C)=O)C1CC1 + [H][H] = CC#CC=C(CC(C)O)C1CC1: -13.2
- CC#CC=C(CC(C)=O)C1CC1 + [H][H] = CC#CC=C(CC(C)=O)C(C)C: -36.6
- CC(=CS)C1CC1 + [H][H] = CC(CS)C1CC1: -26.6
- CC(=CS)C1CC1 + BrBr = CC(Br)(C(S)Br)C1CC1: -24.6
- CC(=CS)C1CC1 + Cl = CC(Cl)(CS)C1CC1: -15.0
- CC(=CS)C1CC1 + ClCl = SC=C(CCl)C1CC1 + Cl: -27.8
- CC(=CS)C1CC1 + C=CC=C = CC1(C2CC2)CC=CCC1S: -37.1
- CC(=CS)C1CC1 + O = CC(C(O)S)C1CC1: -8.7
- CC(=CS)C1CC1 + [H][H] = CCCC(C)=CS: -36.3
- CC(=O)CC(=C[SiH3])C1CC1 + Cl = CC(=O)CC(C([SiH3])Cl)C1CC1: -13.4
- CC(=O)CC(=C[SiH3])C1CC1 + [H][H] = CC(=O)CC(C[SiH3])C1CC1: -28.2
- CC(=O)CC(=C[SiH3])C1CC1 + O = CC(=O)CC(O)(C[SiH3])C1CC1: -14.0
- CC(=O)CC(=C[SiH3])C1CC1 + C=CC=C = CC(=O)CC1(C2CC2)CC=CCC1[SiH3]: -34.4
- CC(=O)CC(=C[SiH3])C1CC1 + [H][H] = CC(=O)CC(=C[SiH3])C(C)C: -36.5
- CC(=O)CC(=C[SiH3])C1CC1 + ClCl = CC(=O)CC(=C[SiH3])C1(Cl)CC1 + Cl: -29.6
- CC(=O)CC(=C[SiH3])C1CC1 + Br = CC(=O)CC(C([SiH3])Br)C1CC1: -16.4
- CC(=O)CC(=C[SiH3])C1CC1 + NO = CC(CC(=C[SiH3])C1CC1)=NO + O: -11.7